**Conformers, computed (gas phase, atoms numbered as in the SMILES, hydrogens last, ±0.4 kJ/mol)**

C=C[C@@H](CCl)S/C=C/Cl

conformer  shape                                                                     energy above the lowest (kJ/mol)
1          C1-C2-C3-C4 -11°; C2-C3-C4-Cl5 -67°; C2-C3-S6-C7 -62°; C3-S6-C7-C8 -135°  0.00
2          C1-C2-C3-C4 131°; C2-C3-C4-Cl5 -64°; C2-C3-S6-C7 63°; C3-S6-C7-C8 133°    0.93
3          C1-C2-C3-C4 129°; C2-C3-C4-Cl5 -68°; C2-C3-S6-C7 172°; C3-S6-C7-C8 134°   1.97
4          C1-C2-C3-C4 -7°; C2-C3-C4-Cl5 -70°; C2-C3-S6-C7 161°; C3-S6-C7-C8 134°    2.58
5          C1-C2-C3-C4 126°; C2-C3-C4-Cl5 61°; C2-C3-S6-C7 67°; C3-S6-C7-C8 134°     3.00

C=C[C@@H](CCl)S/C=C\Cl

conformer  shape                                                                     energy above the lowest (kJ/mol)
1          C1-C2-C3-C4 -8°; C2-C3-C4-Cl5 -67°; C2-C3-S6-C7 -58°; C3-S6-C7-C8 -167°   0.00
2          C1-C2-C3-C4 125°; C2-C3-C4-Cl5 -66°; C2-C3-S6-C7 61°; C3-S6-C7-C8 174°    0.06
3          C1-C2-C3-C4 122°; C2-C3-C4-Cl5 -69°; C2-C3-S6-C7 169°; C3-S6-C7-C8 168°   2.13
4          C1-C2-C3-C4 -7°; C2-C3-C4-Cl5 -70°; C2-C3-S6-C7 159°; C3-S6-C7-C8 170°    2.69
5          C1-C2-C3-C4 126°; C2-C3-C4-Cl5 -61°; C2-C3-S6-C7 -61°; C3-S6-C7-C8 -170°  6.07

C=C[C@@H](CCl)S/C=C/c1ccc(F)cc1

conformer  shape                                                                                         energy above the lowest (kJ/mol)
1          C1-C2-C3-C4 -11°; C2-C3-C4-Cl5 -66°; C2-C3-S6-C7 -61°; C3-S6-C7-C8 -145°; C7-C8-C9-C10 -166°  0.00
2          C1-C2-C3-C4 131°; C2-C3-C4-Cl5 -64°; C2-C3-S6-C7 64°; C3-S6-C7-C8 147°; C7-C8-C9-C10 -2°      1.45
3          C1-C2-C3-C4 124°; C2-C3-C4-Cl5 -68°; C2-C3-S6-C7 171°; C3-S6-C7-C8 143°; C7-C8-C9-C10 167°    2.15
4          C1-C2-C3-C4 -5°; C2-C3-C4-Cl5 -70°; C2-C3-S6-C7 161°; C3-S6-C7-C8 143°; C7-C8-C9-C10 170°     2.84